Calculated enthalpies of homolysis (isolated molecules, 298.15 K, ±0.02 eV):

CCC=CC=CC=O

bond: radicals formed | enthalpy of homolysis (eV)
C-C: methyl radical ([CH3]) + [CH2]C=CC=CC=O | 2.979
C-C: ethyl radical ([CH2]C) + [CH]=CC=CC=O | 4.429
C-C: [CH]=CCC + [CH]=CC=O | 5.185
C-C: [CH]=CC=CCC + formyl radical ([CH]=O) | 4.311
C-H: [CH2]CC=CC=CC=O + hydrogen atom ([H]) | 4.415
C-H: C[CH]C=CC=CC=O + hydrogen atom ([H]) | 3.359
C-H: CC[C]=CC=CC=O + hydrogen atom ([H]) | 4.714
C-H: CCC=[C]C=CC=O + hydrogen atom ([H]) | 4.297
C-H: CCC=C[C]=CC=O + hydrogen atom ([H]) | 4.477
C-H: CCC=CC=[C]C=O + hydrogen atom ([H]) | 4.917
C-H: CCC=CC=C[C]=O + hydrogen atom ([H]) | 3.915

COCC=CC=CC=O

C-O: methyl radical ([CH3]) + [O]CC=CC=CC=O | 3.651
C-O: methoxy radical (C[O]) + [CH2]C=CC=CC=O | 2.746
C-C: [CH2]OC + [CH]=CC=CC=O | 4.261
C-C: [CH]=CCOC + [CH]=CC=O | 5.147
C-C: [CH]=CC=CCOC + formyl radical ([CH]=O) | 4.286
C-H: [CH2]OCC=CC=CC=O + hydrogen atom ([H]) | 4.183
C-H: CO[CH]C=CC=CC=O + hydrogen atom ([H]) | 3.187
C-H: COC[C]=CC=CC=O + hydrogen atom ([H]) | 4.780
C-H: COCC=[C]C=CC=O + hydrogen atom ([H]) | 4.297
C-H: COCC=C[C]=CC=O + hydrogen atom ([H]) | 4.432
C-H: COCC=CC=[C]C=O + hydrogen atom ([H]) | 4.919
C-H: COCC=CC=C[C]=O + hydrogen atom ([H]) | 3.885

N#CCC=CC=CC=O

C-C: [C]#N + [CH2]C=CC=CC=O | 4.255
C-C: [CH2]C#N + [CH]=CC=CC=O | 4.100
C-C: [CH]=CCC#N + [CH]=CC=O | 5.164
C-C: [CH]=CC=CCC#N + formyl radical ([CH]=O) | 4.273
C-H: N#C[CH]C=CC=CC=O + hydrogen atom ([H]) | 3.311
C-H: N#CC[C]=CC=CC=O + hydrogen atom ([H]) | 4.822
C-H: N#CCC=[C]C=CC=O + hydrogen atom ([H]) | 4.371
C-H: N#CCC=C[C]=CC=O + hydrogen atom ([H]) | 4.472
C-H: N#CCC=CC=[C]C=O + hydrogen atom ([H]) | 4.886
C-H: N#CCC=CC=C[C]=O + hydrogen atom ([H]) | 3.919

O=CC=CC=CB(O)O

C-C: formyl radical ([CH]=O) + [CH]=CC=CB(O)O | 4.274
C-C: [CH]=CC=O + [CH]=CB(O)O | 5.035
C-B: [CH]=CC=CC=O + O[B]O | 5.074
B-O: O=CC=CC=C[B]O + hydroxyl radical ([OH]) | 6.417
C-H: O=[C]C=CC=CB(O)O + hydrogen atom ([H]) | 3.639
C-H: O=C[C]=CC=CB(O)O + hydrogen atom ([H]) | 4.840
C-H: O=CC=[C]C=CB(O)O + hydrogen atom ([H]) | 4.345
C-H: O=CC=C[C]=CB(O)O + hydrogen atom ([H]) | 4.143
C-H: O=CC=CC=[C]B(O)O + hydrogen atom ([H]) | 4.583
O-H: [O]B(O)C=CC=CC=O + hydrogen atom ([H]) | 5.002

O=CC=CC=CBr

C-C: formyl radical ([CH]=O) + [CH]=CC=CBr | 4.261
C-C: [CH]=CC=O + [CH]=CBr | 5.075
C-Br: [CH]=CC=CC=O + bromine atom ([Br]) | 3.511
C-H: O=[C]C=CC=CBr + hydrogen atom ([H]) | 3.934
C-H: O=C[C]=CC=CBr + hydrogen atom ([H]) | 4.915
C-H: O=CC=[C]C=CBr + hydrogen atom ([H]) | 4.417
C-H: O=CC=C[C]=CBr + hydrogen atom ([H]) | 4.352
C-H: O=CC=CC=[C]Br + hydrogen atom ([H]) | 4.736

O=CC=CC=CC(F)F

C-C: formyl radical ([CH]=O) + [CH]=CC=CC(F)F | 4.240
C-C: [CH]=CC=O + [CH]=CC(F)F | 5.124
C-C: [CH]=CC=CC=O + F[CH]F | 4.556
C-F: O=CC=CC=C[CH]F + fluorine atom ([F]) | 4.228
C-H: O=[C]C=CC=CC(F)F + hydrogen atom ([H]) | 3.931
C-H: O=C[C]=CC=CC(F)F + hydrogen atom ([H]) | 4.864
C-H: O=CC=[C]C=CC(F)F + hydrogen atom ([H]) | 4.467
C-H: O=CC=C[C]=CC(F)F + hydrogen atom ([H]) | 4.324
C-H: O=CC=CC=[C]C(F)F + hydrogen atom ([H]) | 4.915
C-H: O=CC=CC=C[C](F)F + hydrogen atom ([H]) | 3.601

O=CC=CC=CC=O

C-C: formyl radical ([CH]=O) + [CH]=CC=CC=O | 4.231
C-C: [CH]=CC=O + [CH]=CC=O | 5.152
C-H: O=[C]C=CC=CC=O + hydrogen atom ([H]) | 3.934
C-H: O=C[C]=CC=CC=O + hydrogen atom ([H]) | 4.925
C-H: O=CC=[C]C=CC=O + hydrogen atom ([H]) | 4.308

O=CC=CC=CCCl

C-C: formyl radical ([CH]=O) + [CH]=CC=CCCl | 4.272
C-C: [CH]=CC=O + [CH]=CCCl | 5.153
C-C: [CH]=CC=CC=O + [CH2]Cl | 4.341
C-Cl: [CH2]C=CC=CC=O + chlorine atom ([Cl]) | 2.696
C-H: O=[C]C=CC=CCCl + hydrogen atom ([H]) | 3.923
C-H: O=C[C]=CC=CCCl + hydrogen atom ([H]) | 4.850
C-H: O=CC=[C]C=CCCl + hydrogen atom ([H]) | 4.419
C-H: O=CC=C[C]=CCCl + hydrogen atom ([H]) | 4.334
C-H: O=CC=CC=[C]CCl + hydrogen atom ([H]) | 4.734
C-H: O=CC=CC=C[CH]Cl + hydrogen atom ([H]) | 3.370